Calculated vibrations (gas phase, harmonic)

C[C@@H](CO)c1c(C(F)(F)F)cc(F)c2ncc(N)cc12, C13H12F4N2O

Vibrational wavenumbers, cm⁻¹: 33, 64, 69, 82, 97, 111, 148, 162, 180, 187, 217, 259, 262, 276, 296, 305, 308, 326, 333, 338, 390, 436, 451, 482, 486, 538, 541, 558, 580, 609, 626, 642, 659, 709, 734, 743, 762, 817, 840, 888, 892, 897, 922, 942, 978, 1017, 1072, 1086, 1108, 1119, 1127, 1151, 1164, 1182, 1201, 1233, 1254, 1265, 1277, 1299, 1362, 1379, 1389, 1404, 1412, 1419, 1425, 1434, 1466, 1497, 1508, 1511, 1516, 1556, 1619, 1653, 1665, 1676, 3027, 3054, 3114, 3126, 3132, 3140, 3146, 3238, 3243, 3572, 3678, 3835
Zero-point energy: 150.0 kcal/mol
Entropy at 298.15 K (vibrations below 60 cm^-1 counted as 60): 568.7 J/(mol K)
Rotational constants (GHz): 0.434, 0.287, 0.189

OC[C@@H]1[C@@H]2C=CC=C[C@@H]21, C8H10O

Vibrational wavenumbers, cm⁻¹: 61, 152, 205, 281, 323, 336, 451, 491, 552, 595, 653, 722, 750, 787, 819, 875, 932, 954, 959, 983, 986, 1011, 1029, 1071, 1092, 1106, 1131, 1191, 1203, 1209, 1264, 1359, 1365, 1391, 1417, 1435, 1451, 1472, 1514, 1606, 1678, 3066, 3112, 3162, 3164, 3171, 3175, 3183, 3191, 3203, 3827
Zero-point energy: 101.7 kcal/mol
Entropy at 298.15 K (vibrations below 60 cm^-1 counted as 60): 365.2 J/(mol K)
Rotational constants (GHz): 2.558, 1.511, 1.364

OC[C@H]1[C@@H]2C=CC=C[C@@H]21, C8H10O

Vibrational wavenumbers, cm⁻¹: 97, 125, 191, 260, 301, 340, 390, 476, 533, 605, 621, 679, 755, 780, 859, 927, 951, 962, 979, 980, 986, 1022, 1047, 1088, 1106, 1115, 1147, 1187, 1202, 1203, 1244, 1301, 1357, 1371, 1422, 1432, 1454, 1482, 1516, 1606, 1680, 2998, 3096, 3144, 3158, 3165, 3175, 3180, 3194, 3204, 3830
Zero-point energy: 101.4 kcal/mol
Entropy at 298.15 K (vibrations below 60 cm^-1 counted as 60): 366.8 J/(mol K)
Rotational constants (GHz): 3.666, 1.113, 0.950

Cc1cccc(NS(=O)(=O)c2cccc3ccccc23)c1, C17H15NO2S

Vibrational wavenumbers, cm⁻¹: 21, 23, 39, 43, 82, 111, 146, 178, 185, 211, 236, 252, 278, 303, 333, 348, 398, 433, 444, 452, 472, 512, 524, 525, 538, 547, 563, 588, 623, 640, 660, 694, 711, 750, 774, 785, 800, 804, 820, 843, 869, 885, 888, 927, 950, 960, 982, 995, 997, 999, 1009, 1017, 1027, 1046, 1065, 1085, 1114, 1162, 1164, 1184, 1186, 1191, 1201, 1226, 1238, 1280, 1290, 1302, 1344, 1366, 1373, 1402, 1418, 1419, 1427, 1470, 1479, 1493, 1497, 1512, 1535, 1548, 1618, 1637, 1642, 1657, 1670, 3039, 3106, 3127, 3157, 3177, 3178, 3180, 3190, 3198, 3204, 3206, 3216, 3220, 3223, 3557
Zero-point energy: 177.9 kcal/mol
Entropy at 298.15 K (vibrations below 60 cm^-1 counted as 60): 559.6 J/(mol K)
Rotational constants (GHz): 0.372, 0.293, 0.228

C=C(C)/C(O)=C\C(=O)COc1ccccc1, C13H14O3

Vibrational wavenumbers, cm⁻¹: 12, 26, 41, 54, 94, 126, 153, 181, 189, 248, 255, 274, 309, 340, 374, 420, 451, 485, 495, 519, 547, 583, 605, 625, 663, 666, 705, 750, 765, 779, 801, 837, 863, 904, 936, 944, 969, 980, 997, 1014, 1016, 1033, 1046, 1075, 1099, 1109, 1152, 1171, 1199, 1216, 1248, 1272, 1289, 1332, 1346, 1362, 1377, 1409, 1436, 1452, 1485, 1486, 1494, 1504, 1534, 1638, 1649, 1654, 1688, 1740, 3043, 3056, 3114, 3118, 3143, 3146, 3184, 3191, 3204, 3204, 3211, 3215, 3239, 3804
Zero-point energy: 152.1 kcal/mol
Entropy at 298.15 K (vibrations below 60 cm^-1 counted as 60): 520.6 J/(mol K)
Rotational constants (GHz): 0.865, 0.325, 0.304

CC(=O)Oc1ncccc1CC(=O)O, C9H9NO4

Vibrational wavenumbers, cm⁻¹: 47, 67, 71, 76, 96, 104, 111, 186, 252, 314, 349, 401, 459, 473, 517, 539, 560, 597, 602, 623, 670, 719, 782, 799, 833, 890, 901, 930, 955, 966, 998, 1032, 1072, 1085, 1121, 1158, 1193, 1232, 1243, 1278, 1292, 1306, 1339, 1391, 1408, 1468, 1478, 1480, 1487, 1494, 1627, 1646, 1812, 1827, 3067, 3074, 3142, 3146, 3184, 3185, 3190, 3217, 3771
Zero-point energy: 109.1 kcal/mol
Entropy at 298.15 K (vibrations below 60 cm^-1 counted as 60): 479.5 J/(mol K)
Rotational constants (GHz): 1.014, 0.675, 0.477